# Deprotonation enthalpies (calculated, gas phase, 298.15 K, ±0.02 eV)

## CP(C)CPCO

{"ion_formed": "CP(C)CPC[O-]", "atom": "O", "deprotonation_enthalpy_ev": 15.745}

## N#CCC(Cl)CCS

{"ion_formed": "N#CCC(Cl)CC[S-]", "atom": "S", "deprotonation_enthalpy_ev": 14.719}

## CC(C)CCCCO

{"ion_formed": "CC(C)CCCC[O-]", "atom": "O", "deprotonation_enthalpy_ev": 16.245}